Reaction enthalpies from bond strengths, computed (isolated molecules, 298.15 K, bond dissociation enthalpies in kJ/mol, ±1.9 kJ/mol):

[O-][N+]#CCCl + F -> [O-][N+]#CF + CCl; broken C-C in [O-][N+]#CCCl 374, F-H in F 570; formed C-F in [O-][N+]#CF 381, C-H in CCl 415; ΔH 944 - 796 = 148 kJ/mol

COC(=O)OCC1CO1 + Br -> CBr + O=C(O)OCC1CO1; broken C-O in COC(=O)OCC1CO1 370, Br-H in Br 365; formed C-Br in CBr 294, O-H in O=C(O)OCC1CO1 462; ΔH 735 - 756 = -21 kJ/mol